Conformers (computed, gas phase, atoms numbered as in the SMILES, hydrogens last, from a machine-learned potential, ±0.004 eV)

CC(=O)N[C@H]1CC[C@H]2NCNC[C@H]2C1:

conformer	shape	ΔE (eV)
1	C1-C2-N4-C5 180°; C2-N4-C5-C6 78°	0.000
2	C1-C2-N4-C5 179°; C2-N4-C5-C6 -77°; hydrogen bond N9-H···O3 2.27 Å	0.023
3	C1-C2-N4-C5 179°; C2-N4-C5-C6 79°	0.065
4	C1-C2-N4-C5 -13°; C2-N4-C5-C6 153°	0.136

CC(=O)N[C@H]1CC[C@H]2NCNC[C@@H]2C1:

conformer	shape	ΔE (eV)
1	C1-C2-N4-C5 -179°; C2-N4-C5-C6 158°; N4 on C5 axial; N9 on C8 equatorial; C12 on C13 equatorial; C7 on C8 equatorial; C14 on C13 equatorial	0.000
2	C1-C2-N4-C5 -177°; C2-N4-C5-C6 78°; N4 on C5 axial; N9 on C8 equatorial; C12 on C13 equatorial; C7 on C8 equatorial; C14 on C13 equatorial	0.001
3	C1-C2-N4-C5 -177°; C2-N4-C5-C6 79°	0.231
4	C1-C2-N4-C5 -180°; C2-N4-C5-C6 81°	0.238
5	C1-C2-N4-C5 177°; C2-N4-C5-C6 158°	0.254